## Enthalpies of isomers of C7H14N4O4 (computed, isolated molecules, 298.15 K, machine-learned potential, ±0.2 kcal/mol)

isomer,enthalpy above the lowest of these (kcal/mol)
NC[C@@H](C(N)=O)[C@@H]1CON(C=O)[C@H]1NO,0.0
NC[C@@H](C(N)=O)[C@H]1CON(C=O)[C@H]1NO,1.9
NC[C@@H](C(N)=O)[C@H]1CON(C=O)[C@@H]1NO,2.0
NC[C@@H](C(N)=O)[C@@H]1CON(C=O)[C@@H]1NO,1.9